# Geometry (computed, gas phase, Å, at the energy minimum)

44
C16H21N5OS
H -5.1786 2.0225 -0.7350
H -3.8279 0.0385 -3.5321
N 3.6393 -0.2905 1.1563
H 3.9086 2.0924 0.5824
C 3.7181 -2.3111 3.8197
H -5.3735 -0.1974 -2.7291
N 4.3430 -1.7699 4.8489
C -1.4886 0.5958 -2.1979
C 3.4027 -1.5664 1.4662
C 2.4844 -2.9576 4.1123
H -1.4734 3.4696 -3.5622
C 2.7944 0.3099 0.3131
C -4.8315 1.0074 -0.5026
C 0.7542 0.2778 -1.1450
H 1.1254 1.0907 -1.7557
H 3.3210 1.8568 -1.0725
H 5.2500 -1.6401 2.5213
H 1.8654 -3.4363 3.3708
C 1.5727 -1.7081 0.1445
C -0.5317 -0.0638 -1.2661
C -2.6604 1.3005 -1.4546
H -2.3334 3.3165 -1.4758
C 4.3340 -2.2184 2.4507
H -2.3999 1.4338 -0.4053
H 2.1991 2.3643 0.1800
C 2.2095 -2.8722 5.4480
C 1.6956 -0.3729 -0.2284
S 3.4644 -2.0230 6.2176
N 2.4030 -2.3147 0.9900
H -4.8350 1.4449 -3.1334
H -0.9611 -0.8527 -0.6573
H 4.5615 -3.2239 2.0956
H -2.4963 2.1112 -4.1015
C 3.0731 1.7440 -0.0162
H -4.3769 1.0100 0.4869
H 0.7812 -2.3195 -0.2727
H 1.3578 -3.2589 5.9830
O -0.8584 1.6124 -2.9545
H -5.6944 0.3442 -0.4811
N -3.8728 0.5130 -1.4806
C -4.5058 0.4565 -2.7910
C -1.9092 2.5177 -3.2738
N -2.7394 2.6292 -2.0951
H -1.9104 -0.1619 -2.8679

Structure: Cc1nc(Cc2ccsn2)ncc1/C=C/[C@@H]1OCN[C@H]1N(C)C

44
C16H21N5OS
C -2.8603 -2.3104 0.9286
H 3.4149 2.8391 -2.4518
C -4.8692 -1.5387 1.9379
H 2.5658 0.4050 -4.0000
C -1.8592 0.4627 0.7570
N 1.6288 0.9743 -1.6694
H -4.9426 -2.4758 2.4860
C -3.3174 0.0219 1.0209
C 0.9699 0.9043 -0.5119
N 2.7101 -1.0773 -1.1381
H -1.5084 0.1105 -0.2132
H -3.8471 0.0153 0.0519
S 6.7116 1.7500 -3.2308
N -3.4607 -1.2366 1.7084
C 0.3910 -0.2175 1.6580
H -3.1862 3.1140 1.8337
H 3.6054 -0.9435 -3.4833
H -1.7947 -2.1363 0.7967
O -1.9608 1.8928 0.6993
C -0.9051 0.0657 1.8411
H 5.8491 3.9277 -2.5010
N 5.6196 0.5321 -3.4120
H -1.3097 -0.0011 2.8436
C -3.2749 2.2710 1.1536
C 5.5738 2.9145 -2.7429
H 1.3868 -2.8155 1.1850
H 0.9696 -0.5272 2.5209
H 2.9519 -3.0265 0.3655
C 2.3148 -2.3244 0.8937
C 1.1184 -0.1529 0.3826
N -3.8640 1.1290 1.7981
H -2.9881 -3.2495 1.4629
C 4.4125 0.9776 -3.1168
H -5.4223 -1.6426 0.9926
C 2.4699 -0.0292 -1.9302
H -3.8700 2.5531 0.2838
H -3.4964 1.0458 2.7414
H -5.3317 -0.7479 2.5198
C 2.0420 -1.1425 0.0157
C 4.3327 2.3432 -2.7244
H -3.3290 -2.4112 -0.0619
C 3.2380 0.0438 -3.2210
H 2.8185 -2.0129 1.8102
H 0.3026 1.7262 -0.2803

Structure: Cc1nc(Cc2ccsn2)ncc1/C=C\[C@@H]1OCN[C@@H]1N(C)C